Computed geometry (isolated molecules, Å, at the energy minimum):

25
C8H13NO3
C 0.629 2.322 0.766
H -2.326 -3.197 -0.948
H 1.119 -1.504 1.261
C -0.343 3.020 1.683
C 0.118 -1.701 -0.668
C -2.405 -2.121 -0.782
O -1.352 -1.277 1.184
H -0.151 0.484 1.275
O 1.442 2.933 0.090
H 0.695 1.212 -1.863
H -3.336 -1.898 -0.271
C 1.297 -1.295 0.209
H 0.223 3.529 2.460
C -1.237 -1.672 0.042
N 0.555 0.968 0.747
C 1.453 0.195 -0.083
C 1.067 0.240 -1.554
H -2.370 -1.638 -1.757
H 1.919 -0.044 -2.177
O 0.014 -0.719 -1.707
H 2.469 0.556 0.064
H -0.880 3.774 1.113
H -1.053 2.338 2.146
H 2.194 -1.821 -0.109
H 0.261 -2.685 -1.123
SMILES: CC(=O)N[C@@H]1CO[C@H](C(C)=O)C1

24
C7H13NO3
C -1.068 -0.375 0.348
O -1.816 -2.991 -0.923
N 1.000 0.950 0.593
H -0.582 0.014 -1.733
H 2.084 -1.390 0.411
C 0.677 2.162 1.115
H -2.695 -1.349 -1.708
O -0.158 2.282 1.995
H -0.942 -3.390 -0.924
H 1.812 3.938 1.355
H 0.256 -0.277 2.090
H 2.223 3.058 -0.132
C 0.997 -1.463 0.407
C -1.706 -1.803 -1.681
H 0.702 3.963 -0.008
O 0.556 -1.512 -0.950
C -0.716 -0.838 -1.061
H 1.627 0.901 -0.190
H -1.654 -1.142 0.855
C 1.414 3.345 0.536
H 0.697 -2.368 0.941
H -1.612 0.565 0.367
H -1.401 -2.025 -2.707
C 0.305 -0.256 1.004
SMILES: CC(=O)N[C@@H]1CO[C@@H](CO)C1